**Computed reaction thermochemistry (isolated molecules, 298.15 K, ±0.5 kcal/mol)**

| reaction | heat of reaction (kcal/mol) |
| --- | --- |
| CN=C(C)S + ClCl → CC(S)=NCCl + Cl | -28.0 |
| CN=C(C)S + ClCl → CN=C(S)CCl + Cl | -21.1 |
| CN=C(C)S + [H][H] → CNC(C)S | -17.0 |
| CN=C(C)S + C → CC + CN=CS | 8.5 |